Enthalpies of isomers of C4H7F3OSi (calculated, gas phase, 298.15 K, from a machine-learned potential, ±0.19 kcal/mol):

isomer,enthalpy above the lowest of these (kcal/mol)
C/C(=C\[SiH3])OC(F)(F)F,0.0
C/C(=C/[SiH3])OC(F)(F)F,0.2